Bonds broken and formed (calculated, isolated molecules, 298.15 K, bond dissociation enthalpies in kJ/mol, ±2 kJ/mol)

O=CCOC[SiH3] + ClCl (chlorine) → [SiH3]COCCl + O=CCl: ΔH -126.8 kJ/mol
  broken: C-C in O=CCOC[SiH3] 328.3, Cl-Cl in ClCl (chlorine) 242.0
  formed: C-Cl in [SiH3]COCCl 350.0, C-Cl in O=CCl 347.1

NC1(C(F)(F)F)CCC1 + [H][H] (hydrogen) → FC(F)(F)C1CCC1 (trifluoromethylcyclobutane) + N (ammonia): ΔH -58.6 kJ/mol
  broken: C-N in NC1(C(F)(F)F)CCC1 379.8, H-H in [H][H] (hydrogen) 435.4
  formed: C-H in FC(F)(F)C1CCC1 (trifluoromethylcyclobutane) 425.2, N-H in N (ammonia) 448.6